**Computed conformers (isolated molecules, atoms numbered as in the SMILES, hydrogens last, from a machine-learned potential, ±0.1 kcal/mol)**

C=CCc1cccc(CCC#N)c1

conformer: shape, relative energy (kcal/mol)
1: C1-C2-C3-C4 0°; C2-C3-C4-C5 89°; C7-C8-C9-C10 90°; C8-C9-C10-C11 65°, 0.00
2: C1-C2-C3-C4 119°; C2-C3-C4-C5 113°; C7-C8-C9-C10 90°; C8-C9-C10-C11 65°, 0.05
3: C1-C2-C3-C4 118°; C2-C3-C4-C5 125°; C7-C8-C9-C10 -91°; C8-C9-C10-C11 -180°, 0.10
4: C1-C2-C3-C4 0°; C2-C3-C4-C5 91°; C7-C8-C9-C10 91°; C8-C9-C10-C11 -180°, 0.11
5: C1-C2-C3-C4 119°; C2-C3-C4-C5 121°; C7-C8-C9-C10 85°; C8-C9-C10-C11 180°, 0.18

C=CCc1cccc(CCCO)c1

1: C1-C2-C3-C4 0°; C2-C3-C4-C5 88°; C7-C8-C9-C10 -100°; C8-C9-C10-C11 61°; C9-C10-C11-O12 60°, 0.00
2: C1-C2-C3-C4 120°; C2-C3-C4-C5 113°; C7-C8-C9-C10 -103°; C8-C9-C10-C11 59°; C9-C10-C11-O12 60°, 0.15
3: C1-C2-C3-C4 -3°; C2-C3-C4-C5 98°; C7-C8-C9-C10 -68°; C8-C9-C10-C11 -51°; C9-C10-C11-O12 -56°, 0.15
4: C1-C2-C3-C4 120°; C2-C3-C4-C5 -68°; C7-C8-C9-C10 75°; C8-C9-C10-C11 61°; C9-C10-C11-O12 60°, 0.24
5: C1-C2-C3-C4 121°; C2-C3-C4-C5 101°; C7-C8-C9-C10 77°; C8-C9-C10-C11 60°; C9-C10-C11-O12 60°, 0.30

C=CCc1cccc(CN(C)C)c1

1: C1-C2-C3-C4 0°; C2-C3-C4-C5 -91°; C7-C8-C9-N10 132°; C8-C9-N10-C11 -66°, 0.00
2: C1-C2-C3-C4 -1°; C2-C3-C4-C5 89°; C7-C8-C9-N10 -55°; C8-C9-N10-C11 -66°, 0.03
3: C1-C2-C3-C4 -1°; C2-C3-C4-C5 92°; C7-C8-C9-N10 57°; C8-C9-N10-C11 66°, 0.11
4: C1-C2-C3-C4 120°; C2-C3-C4-C5 114°; C7-C8-C9-N10 -56°; C8-C9-N10-C11 -67°, 0.13
5: C1-C2-C3-C4 120°; C2-C3-C4-C5 -52°; C7-C8-C9-N10 -126°; C8-C9-N10-C11 -172°, 0.15

C=CCc1cccc(CSC)c1

1: C1-C2-C3-C4 -119°; C2-C3-C4-C5 -115°; C7-C8-C9-S10 73°; C8-C9-S10-C11 63°, 0.00
2: C1-C2-C3-C4 0°; C2-C3-C4-C5 89°; C7-C8-C9-S10 112°; C8-C9-S10-C11 -60°, 0.05
3: C1-C2-C3-C4 -1°; C2-C3-C4-C5 92°; C7-C8-C9-S10 71°; C8-C9-S10-C11 61°, 0.12
4: C1-C2-C3-C4 120°; C2-C3-C4-C5 -63°; C7-C8-C9-S10 -110°; C8-C9-S10-C11 61°, 0.17
5: C1-C2-C3-C4 120°; C2-C3-C4-C5 -78°; C7-C8-C9-S10 110°; C8-C9-S10-C11 -60°, 0.21

C=CCc1cccc(C[SiH3])c1

1: C1-C2-C3-C4 0°; C2-C3-C4-C5 88°; C7-C8-C9-Si10 -87°, 0.00
2: C1-C2-C3-C4 0°; C2-C3-C4-C5 91°; C7-C8-C9-Si10 91°, 0.04
3: C1-C2-C3-C4 121°; C2-C3-C4-C5 102°; C7-C8-C9-Si10 89°, 0.21
4: C1-C2-C3-C4 120°; C2-C3-C4-C5 -68°; C7-C8-C9-Si10 -85°, 0.23
5: C1-C2-C3-C4 120°; C2-C3-C4-C5 98°; C7-C8-C9-Si10 -89°, 0.26

C=CCc1cccc(Cc2ccc(N)cc2)c1

1: C1-C2-C3-C4 2°; C2-C3-C4-C5 90°; C7-C8-C9-C10 -115°; C8-C9-C10-C11 58°; C12-C13-N14-H30 -156°, 0.00
2: C1-C2-C3-C4 0°; C2-C3-C4-C5 -89°; C7-C8-C9-C10 66°; C8-C9-C10-C11 64°; C12-C13-N14-H30 -156°, 0.04
3: C1-C2-C3-C4 120°; C2-C3-C4-C5 -70°; C7-C8-C9-C10 120°; C8-C9-C10-C11 -58°; C12-C13-N14-H30 28°, 0.19
4: C1-C2-C3-C4 119°; C2-C3-C4-C5 110°; C7-C8-C9-C10 -59°; C8-C9-C10-C11 -56°; C12-C13-N14-H30 -156°, 0.22
5: C1-C2-C3-C4 120°; C2-C3-C4-C5 112°; C7-C8-C9-C10 131°; C8-C9-C10-C11 127°; C12-C13-N14-H30 156°, 0.23